## Tautomeric equilibria, computed (gas phase, 298.15 K, ±0.018 to 0.04 eV)

| tautomer A | tautomer B | ΔH (A to B) (eV) | ΔG (A to B) (eV) | B at equilibrium (%) |
| --- | --- | --- | --- | --- |
| Cc1ccccc1CNc1ncnc2nsnc12 | Cc1ccccc1CN=c1[nH]cnc2nsnc12 | 0.387 | 0.401 | <1 |
| Cc1ccccc1CNc1ncnc2nsnc12 | Cc1ccccc1CN=c1nc[nH]c2nsnc12 | 0.555 | 0.541 | <1 |
| Cc1ccccc1CNc1ncnc2nsnc12 | Cc1ccccc1CN=c1ncnc2[nH]snc1-2 | 1.453 | 1.431 | <1 |
| CN(C)CC(=O)C=CCC(F)(F)F | CN(C)C=C(O)C=CCC(F)(F)F | 0.137 | 0.142 | <1 |
| CN(C)CC(=O)C=CCC(F)(F)F | CN(C)CC(=O)CC=CC(F)(F)F | 0.152 | 0.147 | <1 |
| CN(C)CC(=O)C=CCC(F)(F)F | CN(C)CC(O)=CC=CC(F)(F)F | 0.232 | 0.264 | <1 |
| CN(C)CC(=O)C=CCC(F)(F)F | CN(C)C=C(O)CC=CC(F)(F)F | 0.384 | 0.389 | <1 |
| CC(=O)Nc1nc(CO)co1 | C=C(O)N=c1[nH]c(CO)co1 | 1.236 | 1.257 | <1 |
| CC(=O)Nc1nc(CO)co1 | CC(O)=Nc1nc(CO)co1 | 0.077 | 0.100 | 2 |
| CC(=O)Nc1nc(CO)co1 | CC(=O)N=c1[nH]c(CO)co1 | 0.168 | 0.173 | <1 |
| CC(=O)Nc1nc(CO)co1 | C=C(O)Nc1nc(CO)co1 | 0.838 | 0.851 | <1 |
| Brc1cc(Oc2ccccc2)n[nH]1 | Brc1cc(Oc2ccccc2)[nH]n1 | 0.009 | 0.001 | 49 |
| Cc1ccc(C(=O)CCC(=O)CF)cc1 | Cc1ccc(C(O)=CCC(O)=CF)cc1 | 0.995 | 0.994 | <1 |
| Cc1ccc(C(=O)CCC(=O)CF)cc1 | C=C1C=CC(C(=O)CC=C(O)CF)C=C1 | 1.661 | 1.721 | <1 |
| Cc1ccc(C(=O)CCC(=O)CF)cc1 | C=C1C=CC(C(O)=CC=C(O)CF)C=C1 | 1.999 | 2.018 | <1 |
| Cc1ccc(C(=O)CCC(=O)CF)cc1 | Cc1ccc(C(=O)CC=C(O)CF)cc1 | 0.351 | 0.384 | <1 |
| CC(=O)NCC(=O)c1cccc(N(C)C)c1 | C=C(O)NCC(=O)c1cccc(N(C)C)c1 | 1.160 | 1.209 | <1 |
| CC(=O)NCC(=O)c1cccc(N(C)C)c1 | C=C(O)NC=C(O)c1cccc(N(C)C)c1 | 1.529 | 1.554 | <1 |
| CC(=O)NCC(=O)c1cccc(N(C)C)c1 | CC(O)=NCC(=O)c1cccc(N(C)C)c1 | 0.606 | 0.678 | <1 |
| CC(=O)NCC(=O)c1cccc(N(C)C)c1 | CC(O)=NC=C(O)c1cccc(N(C)C)c1 | 0.767 | 0.800 | <1 |
| O=CC1CC(C(=O)O)C(=O)O1 | O=C1OC(=CO)CC1=C(O)O | 0.577 | 0.599 | <1 |
| O=CC1CC(C(=O)O)C(=O)O1 | O=CC1CC(=C(O)O)C(=O)O1 | 0.353 | 0.365 | <1 |
| O=CC1CC(C(=O)O)C(=O)O1 | O=CC1CC(C(=O)O)=C(O)O1 | 0.348 | 0.354 | <1 |
| O=CC1CC(C(=O)O)C(=O)O1 | O=C(O)C1=C(O)OC(=CO)C1 | 0.593 | 0.611 | <1 |
| CCc1ncc(C(=O)OC)cn1 | CC=C1N=CC(C(=O)OC)C=N1 | 1.278 | 1.284 | <1 |
| CCc1ncc(C(=O)OC)cn1 | CC=c1ncc(=C(O)OC)cn1 | 1.854 | 1.845 | <1 |
| CCc1ncc(C(=O)OC)cn1 | CC=C1N=CC(C(=O)OC)=CN1 | 0.819 | 0.816 | <1 |
| CSC12CCc3c[nH]cc3CC1CC(CCCc1nc[nH]n1)C2 | CSC12CCc3c[nH]cc3CC1CC(CCC=C1NC=NN1)C2 | 1.259 | 1.248 | <1 |
| CSC12CCc3c[nH]cc3CC1CC(CCCc1nc[nH]n1)C2 | CSC12CCc3c[nH]cc3CC1CC(CCCc1nnc[nH]1)C2 | 0.264 | 0.246 | <1 |
| CSC12CCc3c[nH]cc3CC1CC(CCCc1nc[nH]n1)C2 | CSC12CCc3c[nH]cc3CC1CC(CCCc1ncn[nH]1)C2 | 0.011 | 0.008 | 42 |
| CSC12CCc3c[nH]cc3CC1CC(CCCc1nc[nH]n1)C2 | CSC12CCc3c[nH]cc3CC1CC(CCC=C1N=CNN1)C2 | 1.483 | 1.493 | <1 |
| COC(=O)C1COOC1 | COC(O)=C1COOC1 | 1.233 | 1.223 | <1 |
| CC(=O)OC(F)CCO | C=C(O)OC(F)CCO | 1.084 | 1.092 | <1 |
| C#Cc1cccc(C(=O)CF)c1 | C#Cc1cccc(C(O)=CF)c1 | 0.339 | 0.353 | <1 |